**Computed bond lengths and angles (gas phase, atoms numbered as in the SMILES, hydrogens last)**

NS(=O)(=O)c1ccoc1C=O:

bond: length (Å)
N1-S2: 1.616
S2=O3: 1.420
S2=O4: 1.424
S2-C5: 1.763
C5:C6: 1.421
C6:C7: 1.359
C7:O8: 1.351
O8:C9: 1.362
C9-C10: 1.454
C10=O11: 1.215
C9:C5: 1.371

angle: value (degrees)
N1-S2-O3: 107.4
N1-S2-O4: 107.4
N1-S2-C5: 107.3
O3-S2-O4: 122.3
O3-S2-C5: 106.5
O4-S2-C5: 105.2
S2-C5-C6: 124.1
S2-C5-C9: 129.1
C6-C5-C9: 106.6
C5-C6-C7: 105.7
C6-C7-O8: 111.1
C7-O8-C9: 107.0
O8-C9-C10: 115.7
O8-C9-C5: 109.6

CP(C)CC(=O)N[C@H]1O[C@H](C(=O)CF)C[C@H]1/C=N/O:

bond: length (Å)
C1-P2: 1.832
P2-C3: 1.838
P2-C4: 1.866
C4-C5: 1.498
C5=O6: 1.218
C5-N7: 1.375
N7-C8: 1.414
C8-O9: 1.433
O9-C10: 1.423
C10-C11: 1.532
C11=O12: 1.208
C11-C13: 1.516
C13-F14: 1.383
C10-C15: 1.540
C15-C16: 1.543
C16-C17: 1.494
C17=N18: 1.274
N18-O19: 1.401
C16-C8: 1.531

angle: value (degrees)
C1-P2-C3: 99.4
C1-P2-C4: 100.8
C3-P2-C4: 101.3
P2-C4-C5: 114.1
C4-C5-O6: 123.2
C4-C5-N7: 115.3
O6-C5-N7: 121.5
C5-N7-C8: 119.3
N7-C8-O9: 110.3
N7-C8-C16: 116.2
O9-C8-C16: 102.9
C8-O9-C10: 104.0
O9-C10-C11: 107.4
O9-C10-C15: 106.4

CP(C)CC(=O)N[C@H]1O[C@H](C(=O)CF)C[C@H]1/C=N\O:

bond: length (Å)
C1-P2: 1.833
P2-C3: 1.833
P2-C4: 1.852
C4-C5: 1.512
C5=O6: 1.220
C5-N7: 1.360
N7-C8: 1.452
C8-O9: 1.416
O9-C10: 1.418
C10-C11: 1.521
C11=O12: 1.206
C11-C13: 1.517
C13-F14: 1.383
C10-C15: 1.529
C15-C16: 1.532
C16-C17: 1.493
C17=N18: 1.276
N18-O19: 1.408
C16-C8: 1.531

angle: value (degrees)
C1-P2-C3: 99.9
C1-P2-C4: 99.1
C3-P2-C4: 98.3
P2-C4-C5: 113.4
C4-C5-O6: 122.7
C4-C5-N7: 115.5
O6-C5-N7: 121.8
C5-N7-C8: 122.0
N7-C8-O9: 106.8
N7-C8-C16: 113.7
O9-C8-C16: 105.5
C8-O9-C10: 110.7
O9-C10-C11: 110.2
O9-C10-C15: 106.0

CP(C)CC(=O)N[C@H]1O[C@H](C(=O)CF)C[C@@H]1/C=N\O:

bond: length (Å)
C1-P2: 1.832
P2-C3: 1.837
P2-C4: 1.866
C4-C5: 1.499
C5=O6: 1.220
C5-N7: 1.369
N7-C8: 1.414
C8-O9: 1.428
O9-C10: 1.422
C10-C11: 1.529
C11=O12: 1.205
C11-C13: 1.514
C13-F14: 1.369
C10-C15: 1.543
C15-C16: 1.534
C16-C17: 1.492
C17=N18: 1.276
N18-O19: 1.410
C16-C8: 1.528

angle: value (degrees)
C1-P2-C3: 99.4
C1-P2-C4: 100.5
C3-P2-C4: 101.1
P2-C4-C5: 114.0
C4-C5-O6: 123.4
C4-C5-N7: 115.3
O6-C5-N7: 121.3
C5-N7-C8: 120.0
N7-C8-O9: 111.0
N7-C8-C16: 114.7
O9-C8-C16: 102.6
C8-O9-C10: 104.2
O9-C10-C11: 110.1
O9-C10-C15: 106.7